Calculated reaction energies (isolated molecules, 298.15 K, ±3 kJ/mol):

reaction: type; ΔH (kJ/mol)
COC(CC(C)C)(OC)C(C)C + C -> CCC + COC(C)(CC(C)C)OC: exchange of groups with methane; 5.9
COC(CC(C)C)(OC)C(C)C + ClCl -> COC(CC(C)(C)Cl)(OC)C(C)C + Cl: chlorination of a saturated carbon; -119.4
COC(CC(C)C)(OC)C(C)C + ClCl -> COC(CC(C)C)(OC)C(C)CCl + Cl: chlorination of a saturated carbon; -118.9
COC(CC(C)C)(OC)C(C)C + C -> CC + CCCC(OC)(OC)C(C)C: exchange of groups with methane; 19.2